Proton affinities (calculated, isolated molecules, 298.15 K, ±2 kJ/mol)

COc1ccc(C(Br)C[Si](C)(C)C)cc1:

ion formed: atom; proton affinity (kJ/mol)
- C[OH+]c1ccc(C(Br)C[Si](C)(C)C)cc1: O; 783.4

COc1ccc(C(C)Br)cc1:

- C[OH+]c1ccc(C(C)Br)cc1: O; 779.8

COc1ccc(CC(Br)C#N)cc1:

- COc1ccc(CC(Br)C#[NH+])cc1: N; 797.6
- C[OH+]c1ccc(CC(Br)C#N)cc1: O; 778.8

COc1ccc(CC(Br)CCO)cc1:

- COc1ccc(CC(Br)CC[OH2+])cc1: O; 855.3
- C[OH+]c1ccc(CC(Br)CCO)cc1: O; 798.9

COc1ccc(CCBr)cc1:

- C[OH+]c1ccc(CCBr)cc1: O; 788.3

CP(C)C(Br)CF:

- C[PH+](C)C(Br)CF: P; 924.0

CP(C)C(Br)CO:

- C[PH+](C)C(Br)CO: P; 939.6
- CP(C)C(Br)C[OH2+]: O; 806.8

CP(C)C(Br)CS(C)=O:

- C[PH+](C)C(Br)CS(C)=O: P; 957.3
- CP(C)C(Br)CS(C)=[OH+]: O; 909.4